A distorted molecule: calculated positions (Å) and forces (meV/Å, ±9); atoms in the order of the SMILES, hydrogens last

**C=C[C@H](C[C@@H](C=C)C(F)F)c1ccco1**

Energy above the relaxed shape: 636 meV

atom x y z Fx Fy Fz
C1 2.615 -0.277 0.873 527 -459 -974
C2 1.804 -0.024 -0.152 -423 314 2238
C3 0.417 0.528 0.046 308 -505 -4756
C4 -0.633 -0.463 -0.557 -433 1182 493
C5 -0.704 -1.726 0.230 1410 -1681 1662
C6 -1.206 -1.525 1.657 3495 -1464 614
C7 -0.502 -1.897 2.765 103 239 -1245
C8 -1.588 -2.771 -0.396 1292 -846 -518
F9 -2.818 -2.269 -0.549 -710 -144 -273
F10 -1.077 -3.069 -1.665 -681 81 831
C11 0.309 1.840 -0.701 -168 530 1114
C12 0.057 3.118 -0.262 -125 -1098 341
C13 0.043 3.925 -1.429 13 1853 87
C14 0.327 3.157 -2.490 52 -1971 1219
O15 0.488 1.824 -2.031 -65 1000 -1034
H16 3.607 -0.696 0.722 -176 163 31
H17 2.291 -0.118 1.859 -273 200 1196
H18 2.156 -0.201 -1.109 311 -229 -1895
H19 0.196 0.679 1.020 -476 577 3186
H20 -1.630 0.007 -0.544 344 32 -12
H21 -0.408 -0.670 -1.584 262 -82 -567
H22 0.334 -2.199 0.308 -1266 564 -162
H23 -2.117 -1.079 1.751 -2437 1190 331
H24 0.510 -2.358 2.668 -1002 416 97
H25 -0.874 -1.696 3.768 34 -154 -282
H26 -1.623 -3.733 0.181 -115 900 -582
H27 -0.137 3.399 0.770 93 -1 -422
H28 -0.103 5.012 -1.456 16 -689 -41
H29 0.428 3.300 -3.530 89 80 -679